Enthalpies of isomers (calculated, isolated molecules, 298.15 K)

C11H12O3 (±1 kJ/mol)

| isomer | ΔH relative to the lowest isomer listed (kJ/mol) |
| --- | --- |
| O=C[C@@H](/C=C/CO)Oc1ccccc1 | 5.2 |
| O=C[C@@H](/C=C\CO)Oc1ccccc1 | 0.0 |

C10H5N3O2 (±3 kJ/mol)

| isomer | ΔH relative to the lowest isomer listed (kJ/mol) |
| --- | --- |
| N#Cc1ccc2ccc([N+](=O)[O-])cc2n1 | 3.6 |
| N#Cc1ccc2ccc([N+](=O)[O-])nc2c1 | 0.0 |